**Conformers (computed, isolated molecules, atoms numbered as in the SMILES, hydrogens last, machine-learned potential, ±0.4 kJ/mol)**

CCCNCN(C)C

conformer  shape                                                                     ΔE (kJ/mol)
1          C1-C2-C3-N4 -180°; C2-C3-N4-C5 -179°; C3-N4-C5-N6 -76°; N4-C5-N6-C7 170°  0.00
2          C1-C2-C3-N4 -65°; C2-C3-N4-C5 176°; C3-N4-C5-N6 -76°; N4-C5-N6-C7 170°    0.22
3          C1-C2-C3-N4 -179°; C2-C3-N4-C5 178°; C3-N4-C5-N6 -179°; N4-C5-N6-C7 -68°  0.97
4          C1-C2-C3-N4 -62°; C2-C3-N4-C5 -76°; C3-N4-C5-N6 91°; N4-C5-N6-C7 67°      3.71
5          C1-C2-C3-N4 179°; C2-C3-N4-C5 67°; C3-N4-C5-N6 71°; N4-C5-N6-C7 65°       3.87

CCCNCOC(C)=O

conformer  shape                                                                                       ΔE (kJ/mol)
1          C1-C2-C3-N4 178°; C2-C3-N4-C5 -176°; C3-N4-C5-O6 -59°; N4-C5-O6-C7 -71°; C5-O6-C7-C8 178°   0.00
2          C1-C2-C3-N4 -176°; C2-C3-N4-C5 -67°; C3-N4-C5-O6 -56°; N4-C5-O6-C7 -71°; C5-O6-C7-C8 179°   2.87
3          C1-C2-C3-N4 180°; C2-C3-N4-C5 -176°; C3-N4-C5-O6 -62°; N4-C5-O6-C7 178°; C5-O6-C7-C8 180°   6.60
4          C1-C2-C3-N4 62°; C2-C3-N4-C5 -109°; C3-N4-C5-O6 -61°; N4-C5-O6-C7 -71°; C5-O6-C7-C8 179°    6.77
5          C1-C2-C3-N4 -177°; C2-C3-N4-C5 -74°; C3-N4-C5-O6 -62°; N4-C5-O6-C7 176°; C5-O6-C7-C8 -180°  9.74

CCCNC[N+](=O)[O-]

conformer  shape                                                                    ΔE (kJ/mol)
1          C1-C2-C3-N4 180°; C2-C3-N4-C5 -178°; C3-N4-C5-N6 -65°; N4-C5-N6-O7 155°  0.00
2          C1-C2-C3-N4 -64°; C2-C3-N4-C5 175°; C3-N4-C5-N6 65°; N4-C5-N6-O7 27°     0.87
3          C1-C2-C3-N4 63°; C2-C3-N4-C5 176°; C3-N4-C5-N6 66°; N4-C5-N6-O7 -154°    1.02
4          C1-C2-C3-N4 60°; C2-C3-N4-C5 71°; C3-N4-C5-N6 64°; N4-C5-N6-O7 29°       3.73
5          C1-C2-C3-N4 -65°; C2-C3-N4-C5 -73°; C3-N4-C5-N6 75°; N4-C5-N6-O7 39°     5.67

CCNCBr

conformer  shape                                 ΔE (kJ/mol)
1          C1-C2-N3-C4 -176°; C2-N3-C4-Br5 -64°  0.00
2          C1-C2-N3-C4 -60°; C2-N3-C4-Br5 -60°   1.87
3          C1-C2-N3-C4 101°; C2-N3-C4-Br5 -66°   7.30
4          C1-C2-N3-C4 178°; C2-N3-C4-Br5 85°    23.51

CCNCC(C)=O

conformer  shape                                                   ΔE (kJ/mol)
1          C1-C2-N3-C4 -175°; C2-N3-C4-C5 74°; N3-C4-C5-C6 -170°   0.00
2          C1-C2-N3-C4 176°; C2-N3-C4-C5 -157°; N3-C4-C5-C6 -163°  1.13
3          C1-C2-N3-C4 72°; C2-N3-C4-C5 153°; N3-C4-C5-C6 165°     2.67
4          C1-C2-N3-C4 -80°; C2-N3-C4-C5 -75°; N3-C4-C5-C6 169°    3.64
5          C1-C2-N3-C4 -59°; C2-N3-C4-C5 91°; N3-C4-C5-C6 -169°    5.35

CCNCC(F)(F)F

conformer  shape                                                  ΔE (kJ/mol)
1          C1-C2-N3-C4 172°; C2-N3-C4-C5 67°; N3-C4-C5-F6 51°     0.00
2          C1-C2-N3-C4 -177°; C2-N3-C4-C5 -175°; N3-C4-C5-F6 64°  1.36
3          C1-C2-N3-C4 -62°; C2-N3-C4-C5 -63°; N3-C4-C5-F6 -49°   2.90
4          C1-C2-N3-C4 75°; C2-N3-C4-C5 -177°; N3-C4-C5-F6 -57°   4.57
5          C1-C2-N3-C4 102°; C2-N3-C4-C5 -67°; N3-C4-C5-F6 68°    8.38